## Calculated bond dissociation enthalpies (gas phase, 298.15 K, some bonds left out, from a machine-learned potential, ±0.5 kcal/mol)

### CC(C)(C)C(NCCO)C(=O)O

bond	radicals formed	bond dissociation enthalpy (kcal/mol)
C-C	tert-butyl radical (C[C](C)C) + O=C(O)[CH]NCCO	67.8
C-N	CC(C)(C)[CH]C(=O)O + [NH]CCO	76.8
C-C	[CH2]NC(C(=O)O)C(C)(C)C + [CH2]O	81.2
C-C	CC(C)(C)[CH]NCCO + O=[C]O	84.7
C-N	CC(C)(C)C([NH])C(=O)O + [CH2]CO	85.5
C-H	CC(C)(C)[C](NCCO)C(=O)O + hydrogen atom ([H])	85.8
C-C	methyl radical ([CH3]) + C[C](C)C(NCCO)C(=O)O	86.8
C-H	CC(C)(C)C(NC[CH]O)C(=O)O + hydrogen atom ([H])	93.4
C-H	CC(C)(C)C(N[CH]CO)C(=O)O + hydrogen atom ([H])	94.3
C-O	[CH2]CNC(C(=O)O)C(C)(C)C + hydroxyl radical ([OH])	95.4
N-H	CC(C)(C)C([N]CCO)C(=O)O + hydrogen atom ([H])	95.8
C-H	[CH2]C(C)(C)C(NCCO)C(=O)O + hydrogen atom ([H])	101.3
O-H	CC(C)(C)C(NCC[O])C(=O)O + hydrogen atom ([H])	106.0
C-O	CC(C)(C)C([C]=O)NCCO + hydroxyl radical ([OH])	107.6

### C=Cc1ccccc1Br

bond	radicals formed	bond dissociation enthalpy (kcal/mol)
C-Br	C=Cc1[c]cccc1 + bromine atom ([Br])	80.9
C-H	C=[C]c1ccccc1Br + hydrogen atom ([H])	102.8
C-H	[CH]=Cc1ccccc1Br + hydrogen atom ([H])	110.9
C-H	C=Cc1[c]cccc1Br + hydrogen atom ([H])	112.1
C-H	C=Cc1cc[c]cc1Br + hydrogen atom ([H])	113.1
C-C	vinyl radical ([CH]=C) + Brc1[c]cccc1	116.4

### CC(=O)NC1CCC(=O)O1

bond	radicals formed	bond dissociation enthalpy (kcal/mol)
C-C	methyl radical ([CH3]) + O=[C]NC1CCC(=O)O1	89.4
C-H	CC(=O)N[C]1CCC(=O)O1 + hydrogen atom ([H])	94.8
C-H	CC(=O)NC1C[CH]C(=O)O1 + hydrogen atom ([H])	95.2
C-N	acetyl radical (C[C]=O) + [NH]C1CCC(=O)O1	95.7
C-N	CC([NH])=O + O=C1CC[CH]O1	96.6
C-H	[CH2]C(=O)NC1CCC(=O)O1 + hydrogen atom ([H])	98.6
C-H	CC(=O)NC1[CH]CC(=O)O1 + hydrogen atom ([H])	98.7

### CS(=O)(=O)C(O)S

bond	radicals formed	bond dissociation enthalpy (kcal/mol)
C-S	C[S](=O)=O + O[CH]S	63.4
C-S	CS(=O)(=O)[CH]O + sulfanyl radical ([SH])	68.4
C-S	methyl radical ([CH3]) + O=[S](=O)C(O)S	72.0
C-O	CS(=O)(=O)[CH]S + hydroxyl radical ([OH])	86.6
S-H	CS(=O)(=O)C(O)[S] + hydrogen atom ([H])	89.3
C-H	CS(=O)(=O)[C](O)S + hydrogen atom ([H])	90.7
C-H	[CH2]S(=O)(=O)C(O)S + hydrogen atom ([H])	104.6
O-H	CS(=O)(=O)C([O])S + hydrogen atom ([H])	104.8

### NCC1CCN(N)C1

bond	radicals formed	bond dissociation enthalpy (kcal/mol)
N-N	NCC1CC[N]C1 + amino radical ([NH2])	61.0
C-C	[CH2]N + NN1C[CH]CC1	80.3
N-H	[NH]N1CCC(CN)C1 + hydrogen atom ([H])	80.7
C-N	amino radical ([NH2]) + [CH2]C1CCN(N)C1	86.1
C-H	N[CH]C1CCN(N)C1 + hydrogen atom ([H])	90.7
C-H	NCC1C[CH]N(N)C1 + hydrogen atom ([H])	91.7
C-H	NCC1[CH]N(N)CC1 + hydrogen atom ([H])	91.8
C-H	NC[C]1CCN(N)C1 + hydrogen atom ([H])	96.6
C-H	NCC1[CH]CN(N)C1 + hydrogen atom ([H])	98.0
N-H	[NH]CC1CCN(N)C1 + hydrogen atom ([H])	100.0